Enthalpies of isomers, calculated (isolated molecules, 298.15 K, machine-learned potential, ±1.6 kJ/mol)

**C18H28N2O**

isomer	ΔH relative to the lowest isomer listed (kJ/mol)
c1c[nH]c(CO[C@H]2CCC[C@H]3CC[C@H]4CNC[C@H]4[C@@H]3C2)c1	4.4
c1c[nH]c(CO[C@H]2CCC[C@H]3CC[C@@H]4CNC[C@@H]4[C@@H]3C2)c1	0.9
c1c[nH]c(CO[C@H]2CCC[C@@H]3CC[C@H]4CNC[C@H]4[C@H]3C2)c1	0.7
c1c[nH]c(CO[C@H]2CCC[C@H]3CC[C@@H]4CNC[C@H]4[C@@H]3C2)c1	0.0

**C7H10OS2**

isomer	ΔH relative to the lowest isomer listed (kJ/mol)
CCOc1csc(SC)c1	29.5
CC(=O)[C@H]1SCC[C@@H]2S[C@@H]21	13.3
CSc1ccc(CCO)s1	0.0